**Computed electron affinities of radicals (gas phase, 298.15 K, ±0.6 kcal/mol)**

radical,anion,electron affinity (kcal/mol)
CC(C)(C)c1cccc(S(=O)(=O)N[CH]C#N)c1,CC(C)(C)c1cccc(S(=O)(=O)N[CH-]C#N)c1,50.3
CC(C)(C)c1cccc(S(=O)(=O)N[CH]C(N)=O)c1,CC(C)(C)c1cccc(S(=O)(=O)N[CH-]C(N)=O)c1,51.3
CC(C)(C)c1cccc(S(=O)(=O)N[CH]C=O)c1,CC(C)(C)c1cccc(S(=O)(=O)N[CH-]C=O)c1,56.7
CC(C)(C)C[N]S(=O)(=O)c1ccccc1,CC(C)(C)C[N-]S(=O)(=O)c1ccccc1,72.5
CC(C)(C)c1cccc(S(=O)(=O)[N]CC=O)c1,CC(C)(C)c1cccc(S(=O)(=O)[N-]CC=O)c1,81.5
CC(C)(C)c1cccc(S(=O)(=O)[N]CC(N)=O)c1,CC(C)(C)c1cccc(S(=O)(=O)[N-]CC(N)=O)c1,82.0
CC(C)(C)c1cccc(S(=O)(=O)NCC([NH])=O)c1,CC(C)(C)c1cccc(S(=O)(=O)NCC([NH-])=O)c1,85.0
CC(C)(C)c1cccc(S(=O)(=O)[N]CC#N)c1,CC(C)(C)c1cccc(S(=O)(=O)[N-]CC#N)c1,85.7